## Geometry, calculated (isolated molecules, Å, at the energy minimum)

24
C8H8F4N2O2
F -1.296 3.956 1.570
F 0.307 3.284 2.847
C 0.242 -0.199 0.630
C 0.129 0.751 -1.642
H 0.298 1.739 -1.233
H -1.223 -4.008 1.039
H 0.853 0.859 2.339
O -0.485 1.988 1.219
H 0.148 -1.682 2.219
F 0.714 3.817 0.808
C -0.533 -3.790 0.225
N -0.003 0.527 -2.887
C -0.265 -2.336 0.112
F 0.645 -4.483 0.503
H 1.498 1.527 0.828
H -0.935 -4.187 -0.705
C -0.268 -1.606 -1.047
O 0.108 1.730 -3.594
C 0.628 1.063 1.295
N 0.041 -0.302 -0.739
C -0.193 3.236 1.607
H -0.467 -1.891 -2.064
H 0.004 1.446 -4.504
C 0.055 -1.439 1.174

Structure: O/N=C/n1cc(CF)cc1COC(F)(F)F